**Conformers (calculated, isolated molecules, atoms numbered as in the SMILES, hydrogens last, from a machine-learned potential, ±0.4 kJ/mol)**

CC(=O)c1cnc(S)c(CN)n1:

| conformer | shape | ΔE (kJ/mol) |
| --- | --- | --- |
| 1 | C1-C2-C4-C5 178°; N6-C7-S8-H17 159°; C7-C9-C10-N11 65°; C9-C10-N11-H20 64° | 0.00 |
| 2 | C1-C2-C4-C5 180°; N6-C7-S8-H17 1°; C7-C9-C10-N11 180°; C9-C10-N11-H20 58° | 0.03 |
| 3 | C1-C2-C4-C5 179°; N6-C7-S8-H17 0°; C7-C9-C10-N11 173°; C9-C10-N11-H20 -62° | 0.16 |
| 4 | C1-C2-C4-C5 -178°; N6-C7-S8-H17 1°; C7-C9-C10-N11 161°; C9-C10-N11-H20 161° | 2.73 |

FC(F)(F)O[C@H]1CC[C@H]2CC[C@@H](Oc3ccc4nnoc4c3)[C@H]2C1:

| conformer | shape | ΔE (kJ/mol) |
| --- | --- | --- |
| 1 | F1-C2-O5-C6 57°; C2-O5-C6-C7 132°; C11-C12-O13-C14 -170°; C12-O13-C14-C15 -175°; O5 on C6 equatorial; C10 on C9 axial; C12 on C23 equatorial | 0.00 |
| 2 | F1-C2-O5-C6 -179°; C2-O5-C6-C7 114°; C11-C12-O13-C14 -171°; C12-O13-C14-C15 -174°; O5 on C6 equatorial; C10 on C9 axial; C12 on C23 equatorial | 0.13 |
| 3 | F1-C2-O5-C6 57°; C2-O5-C6-C7 130°; C11-C12-O13-C14 -174°; C12-O13-C14-C15 12°; O5 on C6 equatorial; C10 on C9 axial; C12 on C23 equatorial | 5.12 |

FC(F)(F)O[C@H]1CC[C@H]2CC[C@@H](Oc3ccc4nnoc4c3)[C@@H]2C1:

| conformer | shape | ΔE (kJ/mol) |
| --- | --- | --- |
| 1 | F1-C2-O5-C6 -177°; C2-O5-C6-C7 108°; C11-C12-O13-C14 -75°; C12-O13-C14-C15 -176°; O5 on C6 axial; C10 on C9 equatorial; C12 on C23 equatorial | 0.00 |
| 2 | F1-C2-O5-C6 -48°; C2-O5-C6-C7 162°; C11-C12-O13-C14 -76°; C12-O13-C14-C15 -178°; O5 on C6 axial; C10 on C9 equatorial; C12 on C23 equatorial | 2.71 |
| 3 | F1-C2-O5-C6 -58°; C2-O5-C6-C7 107°; C11-C12-O13-C14 -74°; C12-O13-C14-C15 3°; O5 on C6 axial; C10 on C9 equatorial; C12 on C23 equatorial | 4.92 |
| 4 | F1-C2-O5-C6 61°; C2-O5-C6-C7 114°; C11-C12-O13-C14 -78°; C12-O13-C14-C15 7°; O5 on C6 axial; C10 on C9 equatorial; C12 on C23 equatorial | 5.11 |
| 5 | F1-C2-O5-C6 75°; C2-O5-C6-C7 164°; C11-C12-O13-C14 -77°; C12-O13-C14-C15 6°; O5 on C6 axial; C10 on C9 equatorial; C12 on C23 equatorial | 7.88 |

C1COCS[C@H]2NCC[C@@H]2C1:

| conformer | shape | ΔE (kJ/mol) |
| --- | --- | --- |
| 1 | differs in other angles | 0.00 |
| 2 | differs in other angles | 3.15 |
| 3 | differs in other angles | 5.77 |
| 4 | differs in other angles | 11.18 |
| 5 | differs in other angles | 13.72 |

C=CC/C=C/OCC(=C)C(C)C:

| conformer | shape | ΔE (kJ/mol) |
| --- | --- | --- |
| 1 | C1-C2-C3-C4 -117°; C2-C3-C4-C5 -116°; C4-C5-O6-C7 -1°; C5-O6-C7-C8 -177°; O6-C7-C8-C9 -132° | 0.00 |
| 2 | C1-C2-C3-C4 -118°; C2-C3-C4-C5 -118°; C4-C5-O6-C7 1°; C5-O6-C7-C8 177°; O6-C7-C8-C9 133° | 0.03 |
| 3 | C1-C2-C3-C4 8°; C2-C3-C4-C5 -116°; C4-C5-O6-C7 0°; C5-O6-C7-C8 178°; O6-C7-C8-C9 131° | 0.63 |
| 4 | C1-C2-C3-C4 -118°; C2-C3-C4-C5 -118°; C4-C5-O6-C7 5°; C5-O6-C7-C8 -81°; O6-C7-C8-C9 -10° | 4.02 |
| 5 | C1-C2-C3-C4 -117°; C2-C3-C4-C5 -115°; C4-C5-O6-C7 -2°; C5-O6-C7-C8 -176°; O6-C7-C8-C9 -126° | 4.39 |

C=CC/C=C\OCC(=C)C(C)C:

| conformer | shape | ΔE (kJ/mol) |
| --- | --- | --- |
| 1 | C1-C2-C3-C4 -119°; C2-C3-C4-C5 -110°; C4-C5-O6-C7 -165°; C5-O6-C7-C8 66°; O6-C7-C8-C9 -135° | 0.00 |
| 2 | C1-C2-C3-C4 -123°; C2-C3-C4-C5 123°; C4-C5-O6-C7 -169°; C5-O6-C7-C8 73°; O6-C7-C8-C9 -125° | 3.18 |
| 3 | C1-C2-C3-C4 -119°; C2-C3-C4-C5 -117°; C4-C5-O6-C7 174°; C5-O6-C7-C8 -178°; O6-C7-C8-C9 -133° | 3.83 |
| 4 | C1-C2-C3-C4 8°; C2-C3-C4-C5 -111°; C4-C5-O6-C7 -169°; C5-O6-C7-C8 -172°; O6-C7-C8-C9 -132° | 3.85 |
| 5 | C1-C2-C3-C4 -118°; C2-C3-C4-C5 -118°; C4-C5-O6-C7 167°; C5-O6-C7-C8 -79°; O6-C7-C8-C9 -6° | 4.04 |